## Geometry, calculated (gas phase, Å, at the energy minimum)

### O=C1OC[C@H](c2ccc(Cl)cc2)[C@H]1Cl, C10H8Cl2O2

Rotational constants (GHz): 1.310, 0.256, 0.239

22
O=C1OC[C@H](c2ccc(Cl)cc2)[C@H]1Cl
C -1.600 1.451 -0.777
H -1.523 -1.778 -0.013
H 3.159 0.033 -1.263
C 1.117 0.239 -0.616
C -1.258 0.404 0.286
O -1.889 -1.398 -2.680
H 0.030 -0.282 2.545
O -1.658 0.735 -2.025
C 0.711 -0.214 1.706
H 0.769 0.517 -1.602
C -1.946 -0.824 -0.304
C 0.222 0.154 0.452
C 2.928 -0.391 0.823
H -2.573 1.903 -0.595
C 2.468 -0.033 -0.436
C 2.059 -0.485 1.901
Cl 4.610 -0.721 1.055
Cl -3.686 -0.850 0.104
H -1.693 0.666 1.248
C -1.839 -0.589 -1.807
H -0.843 2.222 -0.877
H 2.434 -0.761 2.875

### O=C1OC[C@H](c2ccc([N+](=O)[O-])cc2)[C@H]1CCl, C11H10ClNO4

Rotational constants (GHz): 0.949, 0.195, 0.176

27
O=C1OC[C@H](c2ccc([N+](=O)[O-])cc2)[C@H]1CCl
N -0.696 -3.835 -2.214
C -0.412 -2.660 -1.380
H 2.522 0.746 0.580
C 0.500 -1.721 -1.837
H -1.520 3.550 0.072
C 0.121 -0.443 0.188
C 0.025 2.103 0.393
Cl -2.070 2.526 2.102
C -1.424 2.533 0.439
H 0.985 -1.865 -2.789
C -0.788 -1.411 0.614
H 2.160 0.463 2.294
H -1.765 -3.283 0.150
C 0.952 3.084 1.094
C 1.852 1.000 1.402
O 1.970 2.404 1.673
O -0.111 -3.924 -3.283
H -1.290 -1.287 1.564
H 1.468 0.125 -1.397
H 0.325 2.099 -0.661
H -0.187 0.681 1.964
C -1.063 -2.528 -0.166
H -2.049 1.864 -0.146
C 0.383 0.767 1.038
C 0.760 -0.613 -1.045
O 0.852 4.273 1.137
O -1.501 -4.650 -1.787